**Conformers (computed, gas phase, atoms numbered as in the SMILES, hydrogens last, machine-learned potential, ±0.1 kcal/mol)**

**CC#CCOCCc1ccccc1**

{"conformer": "1", "shape": "C3-C4-O5-C6 67°; C4-O5-C6-C7 179°; O5-C6-C7-C8 -179°; C6-C7-C8-C9 88°", "relative_energy_kcal_per_mol": 0.00}
{"conformer": "2", "shape": "C3-C4-O5-C6 -67°; C4-O5-C6-C7 -180°; O5-C6-C7-C8 180°; C6-C7-C8-C9 83°", "relative_energy_kcal_per_mol": 0.00}
{"conformer": "3", "shape": "C3-C4-O5-C6 -67°; C4-O5-C6-C7 -177°; O5-C6-C7-C8 67°; C6-C7-C8-C9 100°", "relative_energy_kcal_per_mol": 0.26}
{"conformer": "4", "shape": "C3-C4-O5-C6 69°; C4-O5-C6-C7 -170°; O5-C6-C7-C8 69°; C6-C7-C8-C9 94°", "relative_energy_kcal_per_mol": 0.31}
{"conformer": "5", "shape": "C3-C4-O5-C6 180°; C4-O5-C6-C7 -180°; O5-C6-C7-C8 -180°; C6-C7-C8-C9 -88°", "relative_energy_kcal_per_mol": 1.07}

**CC#CCOCCl**

{"conformer": "1", "shape": "C3-C4-O5-C6 -60°; C4-O5-C6-Cl7 -69°", "relative_energy_kcal_per_mol": 0.00}
{"conformer": "2", "shape": "C3-C4-O5-C6 177°; C4-O5-C6-Cl7 71°", "relative_energy_kcal_per_mol": 1.56}
{"conformer": "3", "shape": "C3-C4-O5-C6 -63°; C4-O5-C6-Cl7 94°", "relative_energy_kcal_per_mol": 3.20}
{"conformer": "4", "shape": "C3-C4-O5-C6 -64°; C4-O5-C6-Cl7 -176°", "relative_energy_kcal_per_mol": 4.48}
{"conformer": "5", "shape": "C3-C4-O5-C6 65°; C4-O5-C6-Cl7 177°", "relative_energy_kcal_per_mol": 4.48}

**CC#CCOCF**

{"conformer": "1", "shape": "C3-C4-O5-C6 -64°; C4-O5-C6-F7 -69°", "relative_energy_kcal_per_mol": 0.00}
{"conformer": "2", "shape": "C3-C4-O5-C6 171°; C4-O5-C6-F7 69°", "relative_energy_kcal_per_mol": 1.32}
{"conformer": "3", "shape": "C3-C4-O5-C6 -82°; C4-O5-C6-F7 76°", "relative_energy_kcal_per_mol": 2.21}
{"conformer": "4", "shape": "C3-C4-O5-C6 -65°; C4-O5-C6-F7 -172°", "relative_energy_kcal_per_mol": 4.35}
{"conformer": "5", "shape": "C3-C4-O5-C6 -65°; C4-O5-C6-F7 -174°", "relative_energy_kcal_per_mol": 4.35}

**CC#CCOCS(C)(=O)=O**

{"conformer": "1", "shape": "C3-C4-O5-C6 -64°; C4-O5-C6-S7 -88°; O5-C6-S7-C8 -59°", "relative_energy_kcal_per_mol": 0.00}
{"conformer": "2", "shape": "C3-C4-O5-C6 -176°; C4-O5-C6-S7 -86°; O5-C6-S7-C8 -57°", "relative_energy_kcal_per_mol": 1.42}
{"conformer": "3", "shape": "C3-C4-O5-C6 64°; C4-O5-C6-S7 178°; O5-C6-S7-C8 56°", "relative_energy_kcal_per_mol": 2.46}
{"conformer": "4", "shape": "C3-C4-O5-C6 118°; C4-O5-C6-S7 -74°; O5-C6-S7-C8 -49°", "relative_energy_kcal_per_mol": 2.54}
{"conformer": "5", "shape": "C3-C4-O5-C6 54°; C4-O5-C6-S7 67°; O5-C6-S7-C8 -96°", "relative_energy_kcal_per_mol": 3.01}

**CC#CCOC[SiH3]**

{"conformer": "1", "shape": "C3-C4-O5-C6 65°; C4-O5-C6-Si7 -179°", "relative_energy_kcal_per_mol": 0.00}
{"conformer": "2", "shape": "C3-C4-O5-C6 64°; C4-O5-C6-Si7 178°", "relative_energy_kcal_per_mol": 0.00}
{"conformer": "3", "shape": "C3-C4-O5-C6 -180°; C4-O5-C6-Si7 180°", "relative_energy_kcal_per_mol": 1.12}
{"conformer": "4", "shape": "C3-C4-O5-C6 66°; C4-O5-C6-Si7 86°", "relative_energy_kcal_per_mol": 1.72}
{"conformer": "5", "shape": "C3-C4-O5-C6 -179°; C4-O5-C6-Si7 83°", "relative_energy_kcal_per_mol": 2.96}

**CC#CCOCc1ccc(C(F)(F)F)cc1**

{"conformer": "1", "shape": "C3-C4-O5-C6 -61°; C4-O5-C6-C7 -66°; O5-C6-C7-C8 134°; C9-C10-C11-F12 26°", "relative_energy_kcal_per_mol": 0.00}
{"conformer": "2", "shape": "C3-C4-O5-C6 -64°; C4-O5-C6-C7 -175°; O5-C6-C7-C8 23°; C9-C10-C11-F12 93°", "relative_energy_kcal_per_mol": 0.61}
{"conformer": "3", "shape": "C3-C4-O5-C6 -69°; C4-O5-C6-C7 83°; O5-C6-C7-C8 43°; C9-C10-C11-F12 153°", "relative_energy_kcal_per_mol": 0.64}
{"conformer": "4", "shape": "C3-C4-O5-C6 67°; C4-O5-C6-C7 -175°; O5-C6-C7-C8 -132°; C9-C10-C11-F12 -31°", "relative_energy_kcal_per_mol": 0.71}
{"conformer": "5", "shape": "C3-C4-O5-C6 180°; C4-O5-C6-C7 70°; O5-C6-C7-C8 -139°; C9-C10-C11-F12 -30°", "relative_energy_kcal_per_mol": 1.38}